# Calculated enthalpies of isomers (gas phase, 298.15 K)

## C5H11NO6S2 (±0.6 kcal/mol)

| isomer | ΔH relative to the lowest isomer listed (kcal/mol) |
| --- | --- |
| CC(=O)OCNS(=O)(=O)CS(C)(=O)=O | 0.0 |
| CS(=O)(=O)CNC(=O)OCS(C)(=O)=O | 1.8 |
| CC(=O)OCS(=O)(=O)NCS(C)(=O)=O | 8.9 |

## C11H7F3N2O (±0.3 kcal/mol)

| isomer | ΔH relative to the lowest isomer listed (kcal/mol) |
| --- | --- |
| N#Cc1ccc(/C=N/C(=O)CC(F)(F)F)cc1 | 0.0 |
| N#Cc1ccc(/C=N\C(=O)CC(F)(F)F)cc1 | 3.5 |

## C6H7F3O2 (±0.2 kcal/mol)

| isomer | ΔH relative to the lowest isomer listed (kcal/mol) |
| --- | --- |
| CC(=O)CO/C=C/C(F)(F)F | 0.0 |
| CC(=O)CO/C=C\C(F)(F)F | 3.1 |

## C14H18BrNO3 (±0.8 kcal/mol)

| isomer | ΔH relative to the lowest isomer listed (kcal/mol) |
| --- | --- |
| CC(=O)[C@]1(C#N)CCO[C@H]2[C@@H](Br)CCC[C@]21C(C)=O | 0.0 |
| C#C[C@H]1CCOCC[C@H](Br)[C@@H]1[C@H](C)c1coc(O)n1 | 49.8 |

## C13H15FO (±0.2 kcal/mol)

| isomer | ΔH relative to the lowest isomer listed (kcal/mol) |
| --- | --- |
| C=CO[C@H](/C=C/Cc1ccccc1)CF | 0.0 |
| C=CO[C@H](/C=C\Cc1ccccc1)CF | 1.6 |

## C4H9ClO (±0.3 kcal/mol)

| isomer | ΔH relative to the lowest isomer listed (kcal/mol) |
| --- | --- |
| CC(C)(O)CCl | 0.0 |
| CC(C)[C@H](O)Cl | 1.3 |
| CC[C@H](O)CCl | 4.1 |
| C[C@H](Cl)CCO | 5.2 |
| C[C@H](CO)CCl | 6.9 |
| CCCOCCl | 14.4 |
| COC[C@H](C)Cl | 15.7 |
| CCOCCCl | 16.2 |

## C6H10N2O3 (±0.2 kcal/mol)

| isomer | ΔH relative to the lowest isomer listed (kcal/mol) |
| --- | --- |
| NC[C@H]1C(=O)OC[C@@H]1C(N)=O | 0.0 |
| NC[C@H]1C(=O)OC[C@H]1C(N)=O | 1.9 |

## C16H22N4O4 (±1 kcal/mol)

| isomer | ΔH relative to the lowest isomer listed (kcal/mol) |
| --- | --- |
| CCOc1[nH]c(C(=O)Nc2ccc([C@H](N)OCC)cn2)cc1OC | 0.0 |
| CC(C)[C@H](O)c1cnncc1N(CCCc1ccco1)C(=O)NO | 43.2 |
| C#C[C@H](OCC)[C@@H](O)N(C(C)=O)c1c(C(C)C)n[nH]c1C#CNO | 110.0 |